## Conformers, calculated (gas phase, atoms numbered as in the SMILES, hydrogens last, ±0.4 kJ/mol)

### Cc1ccc(CC(=O)/N=C/CF)cc1

conformer	shape	ΔE (kJ/mol)
1	C4-C5-C6-C7 -104°; C5-C6-C7-O8 -107°; C6-C7-N9-C10 -99°; N9-C10-C11-F12 -144°	0.00
2	C4-C5-C6-C7 -106°; C5-C6-C7-O8 -113°; C6-C7-N9-C10 -106°; N9-C10-C11-F12 -149°	0.30
3	C4-C5-C6-C7 -74°; C5-C6-C7-O8 111°; C6-C7-N9-C10 103°; N9-C10-C11-F12 -150°	0.49

### Nc1ccc([C@H]2O[C@H]2[C@H]2CO2)cc1

conformer	shape	ΔE (kJ/mol)
1	H14-N1-C2-C3 26°; C4-C5-C6-O7 -1°; O7-C8-C9-C10 -166°	0.00
2	H14-N1-C2-C3 -27°; C4-C5-C6-O7 -179°; O7-C8-C9-C10 -168°	0.03
3	H14-N1-C2-C3 -27°; C4-C5-C6-O7 0°; O7-C8-C9-C10 -167°	0.32
4	H14-N1-C2-C3 -156°; C4-C5-C6-O7 168°; O7-C8-C9-C10 117°	3.51